Computed geometry (isolated molecules, Å, at the energy minimum):

17
C4H9BO2S
C 1.199 -0.556 -0.875
C 1.555 -0.152 0.572
H -2.228 0.903 0.645
C 0.632 1.063 0.399
H 1.912 -0.147 -1.589
O -1.559 -1.714 -0.992
H -0.277 0.963 -1.630
H 2.595 0.038 0.829
H -2.425 -2.079 -0.796
B -1.416 -0.465 -0.467
H 1.192 1.912 0.006
S -0.242 1.748 1.828
H -0.582 0.577 2.381
H 1.048 -1.613 -1.074
O -2.454 0.058 0.243
H 1.130 -0.857 1.287
C -0.079 0.320 -0.768
SMILES: OB(O)[C@@H]1CC[C@@H]1S

23
C8H11BO3
H 3.494 -0.300 2.232
C 3.051 0.456 0.249
H -2.611 -1.207 -1.711
H 3.853 1.082 -0.094
H -1.314 -2.647 -0.119
C -1.162 0.319 -1.073
O 2.004 0.300 -0.616
B -1.122 1.573 -0.115
H 0.751 2.020 -0.422
O -2.245 1.915 0.577
H -1.274 -1.301 1.040
O -0.023 2.370 0.025
C 1.559 -0.882 1.224
C -1.271 -1.565 -0.017
C -2.289 -0.709 -0.798
H -3.158 -0.349 -0.255
H 0.114 -1.346 -1.681
C 2.834 -0.243 1.385
C -0.138 -0.826 -0.755
H -2.102 2.708 1.100
C 1.097 -0.528 -0.001
H -1.104 0.681 -2.103
H 1.056 -1.523 1.926
SMILES: OB(O)[C@@H]1CC[C@@H]1c1ccco1

23
C8H11BO3
O 3.255 0.589 1.471
H 3.489 0.864 2.361
H -4.205 -1.485 0.003
H -3.088 -0.756 2.384
O -1.528 -0.054 1.209
C -1.270 -0.023 -0.138
C 0.028 0.565 -0.520
H -2.366 -0.705 -1.880
H 2.503 1.168 -1.319
O 1.141 0.478 2.473
C -2.298 -0.592 -0.813
C 1.326 -0.141 -0.011
C -2.745 -0.655 1.371
H 0.213 0.291 2.299
H 0.054 1.622 -0.238
H 0.371 1.197 -2.663
C -3.260 -1.001 0.171
B 1.924 0.320 1.367
H 0.191 -0.550 -2.380
H 1.124 -1.217 0.012
C 1.971 0.219 -1.372
H 2.620 -0.522 -1.831
C 0.551 0.388 -1.957
SMILES: OB(O)[C@@H]1CC[C@H]1c1ccco1

23
C8H14O
C -1.029 1.651 -0.147
H 1.104 -2.554 -0.989
H 2.050 -1.262 -0.227
H -1.422 -0.375 1.852
O -1.845 -1.114 1.408
H -0.564 -0.784 -1.498
H -1.631 1.869 0.733
C 0.029 2.689 -0.580
H 2.029 1.620 -0.687
H 0.872 1.221 -1.972
C -0.145 -0.809 -0.490
C 0.446 -2.190 1.075
H 0.786 -1.566 1.902
H -1.433 -2.493 0.023
C 1.073 -1.741 -0.266
H -0.235 3.378 -1.378
H -1.695 1.391 -0.969
H 0.399 3.258 0.271
C 0.973 1.516 -0.927
C 0.106 0.605 -0.024
C -0.906 -1.689 0.535
H 0.517 0.614 0.991
H 0.523 -3.235 1.364
SMILES: O[C@@H]1CC[C@@H]1C1CCC1

14
C4H8OS
H -0.296 1.422 -1.174
C -0.665 0.725 0.861
H 2.247 -1.454 -0.788
O 1.505 1.372 -0.303
S 1.281 -1.695 0.106
C 0.214 0.852 -0.398
H -0.148 -0.983 -1.689
C 0.010 -0.665 -0.663
C -1.221 -0.591 0.271
H -1.360 1.531 1.074
H -0.049 0.534 1.738
H 1.985 0.812 0.316
H -1.371 -1.425 0.952
H -2.131 -0.434 -0.304
SMILES: O[C@@H]1CC[C@@H]1S

20
C5H11BO3
O -0.425 -1.651 -2.551
H -0.436 2.782 -0.042
H -0.916 1.209 -1.947
B 0.074 -1.407 -1.304
O 1.579 -0.847 1.648
H -1.447 1.780 1.020
H -2.418 0.860 -1.080
C -0.597 -0.311 -0.400
C 0.750 0.317 1.754
H 1.205 0.920 -0.235
H -0.130 0.096 2.366
H 1.820 -1.145 2.526
C 0.321 0.686 0.364
H -1.246 -0.796 0.340
H 1.429 -1.848 0.007
H 1.308 1.131 2.224
C -0.762 1.766 0.170
H 0.075 -2.340 -2.994
O 1.153 -2.121 -0.878
C -1.337 0.918 -0.986
SMILES: OC[C@@H]1CC[C@H]1B(O)O